Electron affinities of radicals (calculated, isolated molecules, 298.15 K, ±0.6 kcal/mol):

radical,anion,electron affinity (kcal/mol)
C#Cc1ncc(N([N]CC=NO)C(N)=O)nn1,C#Cc1ncc(N([N-]CC=NO)C(N)=O)nn1,49.7
[S]c1ccc(S)cc1,[S-]c1ccc(S)cc1,57.8
C#Cc1ncc(N(NCC=N[O])C(N)=O)nn1,C#Cc1ncc(N(NCC=N[O-])C(N)=O)nn1,61.8
O=C[CH]C(O)c1ccc([N+](=O)[O-])cc1,O=C[CH-]C(O)c1ccc([N+](=O)[O-])cc1,66.3
CC(C)(C)C[N]C(=O)c1cccc(Br)c1,CC(C)(C)C[N-]C(=O)c1cccc(Br)c1,72.7
[O]C(CC=O)c1ccc([N+](=O)[O-])cc1,O=CCC([O-])c1ccc([N+](=O)[O-])cc1,73.0
[C]#Cc1ncc(N(NCC=NO)C(N)=O)nn1,[C-]#Cc1ncc(N(NCC=NO)C(N)=O)nn1,87.3
C#Cc1ncc(N(NCC=NO)C([NH])=O)nn1,C#Cc1ncc(N(NCC=NO)C([NH-])=O)nn1,88.6